Heats of reaction, computed (isolated molecules, 298.15 K, ±3 kJ/mol)

reaction                                               type                                 heat of reaction (kJ/mol)  Gibbs energy of reaction (kJ/mol)
C=CC1CCN(CC)C1 + bromine (BrBr) = CCN1CCC(C(Br)CBr)C1  addition of bromine to the C=C bond  -126                       -76